Enthalpies of homolysis (computed, gas phase, 298.15 K, ±0.5 kcal/mol):

OC(CBr)CC1CC1

bond	radicals formed	enthalpy of homolysis (kcal/mol)
C-Br	[CH2]C(O)CC1CC1 + bromine atom, [Br]	72.9
C-C	O[CH]CBr + [CH2]C1CC1	81.1
C-C	O[CH]CC1CC1 + [CH2]Br	87.6
C-H	O[C](CBr)CC1CC1 + hydrogen atom, [H]	90.0
C-O	hydroxyl radical, [OH] + BrC[CH]CC1CC1	93.1
C-H	OC([CH]C1CC1)CBr + hydrogen atom, [H]	99.4
C-C	[CH2]C(O)CBr + [CH]1CC1	99.5
C-H	OC([CH]Br)CC1CC1 + hydrogen atom, [H]	100.8
C-H	OC(CBr)C[C]1CC1 + hydrogen atom, [H]	106.2
O-H	[O]C(CBr)CC1CC1 + hydrogen atom, [H]	107.3
C-H	OC(CBr)CC1[CH]C1 + hydrogen atom, [H]	109.1

CSCC=CS

bond	radicals formed	enthalpy of homolysis (kcal/mol)
C-S	C[S] + [CH2]C=CS	56.9
C-S	methyl radical, [CH3] + [S]CC=CS	74.8
S-H	CSCC=C[S] + hydrogen atom, [H]	79.4
C-H	CS[CH]C=CS + hydrogen atom, [H]	80.7
C-S	[CH]=CCSC + sulfanyl radical, [SH]	87.1
C-H	[CH2]SCC=CS + hydrogen atom, [H]	94.3
C-C	[CH2]SC + [CH]=CS	94.5
C-H	CSCC=[C]S + hydrogen atom, [H]	104.6
C-H	CSC[C]=CS + hydrogen atom, [H]	109.2

OB(O)CCOC1CC1

bond	radicals formed	enthalpy of homolysis (kcal/mol)
C-O	[CH2]CB(O)O + [O]C1CC1	73.1
C-C	[CH2]B(O)O + [CH2]OC1CC1	83.3
C-O	[O]CCB(O)O + [CH]1CC1	92.8
C-H	OB(O)[CH]COC1CC1 + hydrogen atom, [H]	95.1
C-H	OB(O)C[CH]OC1CC1 + hydrogen atom, [H]	95.5
C-H	OB(O)CCO[C]1CC1 + hydrogen atom, [H]	103.2
C-B	O[B]O + [CH2]COC1CC1	104.6
C-H	OB(O)CCOC1[CH]C1 + hydrogen atom, [H]	109.9
O-H	[O]B(O)CCOC1CC1 + hydrogen atom, [H]	114.2
B-O	hydroxyl radical, [OH] + O[B]CCOC1CC1	149.5